## Geometry, computed (isolated molecules, Å, at the energy minimum)

22
C7H12N2O
H -1.016 1.469 0.764
H 2.525 2.708 -1.706
C -1.415 -0.906 1.336
N 3.009 2.134 -1.041
H -1.149 -1.804 1.897
C 0.624 -1.373 0.020
C -2.548 -1.219 0.397
C -2.549 -0.951 -0.906
N -0.222 -0.402 0.690
H 0.888 -1.005 -0.971
H -3.401 -1.195 -1.523
C -0.117 0.929 0.484
C 0.895 1.671 -0.039
H -1.700 -0.481 -1.384
C 2.290 1.273 -0.243
H 0.056 -2.296 -0.091
H -3.413 -1.691 0.852
H 3.937 1.832 -1.280
H 1.547 -1.552 0.562
H 0.668 2.716 -0.198
H -1.748 -0.178 2.078
O 2.839 0.324 0.300

Structure: C=CCN(C)/C=C\C(N)=O